Acidities of C#CCN(C)C(=O)CC(=O)OC (calculated, gas phase, 298.15 K, from a machine-learned potential, ±0.5 kcal/mol):

| ion formed | atom | deprotonation enthalpy (kcal/mol) |
| --- | --- | --- |
| C#CCN(C)C(=O)[CH-]C(=O)OC | C | 347.7 |
| [C-]#CCN(C)C(=O)CC(=O)OC | C | 365.0 |